Computed geometry (isolated molecules, Å, at the energy minimum)

27
C12H11NO3
H 1.16 -3.47 2.62
C -2.53 -0.39 1.30
H -3.56 -0.07 1.26
C -2.04 0.86 -0.80
H 2.13 2.16 -4.70
C 2.58 2.44 -3.75
H 0.96 -3.47 4.39
H -1.35 1.87 -2.57
C 1.56 2.31 -2.66
H 3.40 1.76 -3.56
C -0.30 -0.40 0.32
H 2.93 3.46 -3.78
C -1.11 1.22 -1.74
O 1.14 1.01 -2.57
C 0.90 -2.87 3.49
C -2.09 -1.19 2.31
H 1.60 -2.03 3.57
H 1.18 -1.54 1.37
C -0.74 -1.62 2.35
N 0.61 -0.04 -0.63
C 0.20 0.73 -1.58
H -2.75 -1.52 3.10
C -1.65 0.03 0.27
O -0.44 -2.41 3.41
H -3.06 1.21 -0.86
O 1.15 3.18 -1.95
C 0.14 -1.24 1.37
SMILES: COc1ccc2ccc(OC(C)=O)nc2c1